**Conformers (computed, gas phase, atoms numbered as in the SMILES, hydrogens last, ±0.004 eV)**

FC[SiH2]Cc1ccncc1

conformer	shape	relative energy (eV)
1	F1-C2-Si3-C4 53°; C2-Si3-C4-C5 57°; Si3-C4-C5-C6 -89°	0.000
2	F1-C2-Si3-C4 -56°; C2-Si3-C4-C5 180°; Si3-C4-C5-C6 89°	0.047
3	F1-C2-Si3-C4 -176°; C2-Si3-C4-C5 -54°; Si3-C4-C5-C6 -80°	0.062
4	F1-C2-Si3-C4 180°; C2-Si3-C4-C5 180°; Si3-C4-C5-C6 -89°	0.084
5	F1-C2-Si3-C4 -57°; C2-Si3-C4-C5 81°; Si3-C4-C5-C6 -86°	0.089

FC[SiH2]c1cccs1

conformer	shape	relative energy (eV)
1	F1-C2-Si3-C4 -178°; C2-Si3-C4-C5 -105°	0.000
2	F1-C2-Si3-C4 -180°; C2-Si3-C4-C5 -180°	0.051